**Conformers, computed (isolated molecules, atoms numbered as in the SMILES, hydrogens last, from a machine-learned potential, ±0.4 kJ/mol)**

**CC#C/N=C/C=C/CCl**

conformer	shape	relative energy (kJ/mol)
1	N4-C5-C6-C7 179°; C6-C7-C8-Cl9 -120°	0.00
2	N4-C5-C6-C7 0°; C6-C7-C8-Cl9 0°	10.38

**CC#C/N=C/C=C\CCl**

conformer	shape	relative energy (kJ/mol)
1	N4-C5-C6-C7 -179°; C6-C7-C8-Cl9 -116°	0.00
2	N4-C5-C6-C7 -10°; C6-C7-C8-Cl9 -164°	4.66

**CC#C/N=C\C=C\CCl**

conformer	shape	relative energy (kJ/mol)
1	N4-C5-C6-C7 -179°; C6-C7-C8-Cl9 119°	0.00
2	N4-C5-C6-C7 -180°; C6-C7-C8-Cl9 0°	1.61
3	N4-C5-C6-C7 0°; C6-C7-C8-Cl9 119°	12.16
4	N4-C5-C6-C7 -2°; C6-C7-C8-Cl9 -119°	12.42
5	N4-C5-C6-C7 2°; C6-C7-C8-Cl9 0°	13.05

**O=C(CC1CCC1)O[C@H]1CCCNC1**

conformer	shape	relative energy (kJ/mol)
1	O1-C2-C3-C4 94°; C2-C3-C4-C5 59°; O1-C2-O8-C9 -2°; C2-O8-C9-C10 165°; O8 on C9 axial	0.00
2	O1-C2-C3-C4 7°; C2-C3-C4-C5 68°; O1-C2-O8-C9 0°; C2-O8-C9-C10 81°	23.38
3	O1-C2-C3-C4 0°; C2-C3-C4-C5 -70°; O1-C2-O8-C9 1°; C2-O8-C9-C10 82°	25.66
4	O1-C2-C3-C4 12°; C2-C3-C4-C5 69°; O1-C2-O8-C9 2°; C2-O8-C9-C10 166°	25.71
5	O1-C2-C3-C4 -147°; C2-C3-C4-C5 63°; O1-C2-O8-C9 0°; C2-O8-C9-C10 164°	25.71

**COC(=O)[C@H]1C=CCCC1**

conformer	shape	relative energy (kJ/mol)
1	C1-O2-C3-O4 1°; O2-C3-C5-C6 61°	0.00
2	C1-O2-C3-O4 1°; O2-C3-C5-C6 67°	1.64
3	C1-O2-C3-O4 -1°; O2-C3-C5-C6 169°	2.60
4	C1-O2-C3-O4 -1°; O2-C3-C5-C6 165°	5.15

**COC1CCN(/C=C/[C@H]2CC[C@@H]3CCCC[C@@H]3C2)CC1**

conformer	shape	relative energy (kJ/mol)
1	C1-O2-C3-C4 80°; C5-N6-C7-C8 -154°; C7-C8-C9-C10 -126°; C8 on C9 equatorial; C13 on C12 equatorial; C16 on C17 axial; C11 on C12 axial; C18 on C17 equatorial	0.00
2	C1-O2-C3-C4 77°; C5-N6-C7-C8 -11°; C7-C8-C9-C10 -124°; C8 on C9 equatorial; C13 on C12 equatorial; C16 on C17 axial; C11 on C12 axial; C18 on C17 equatorial	1.41
3	C1-O2-C3-C4 -56°; C5-N6-C7-C8 -11°; C7-C8-C9-C10 -5°; C8 on C9 equatorial; C13 on C12 equatorial; C16 on C17 axial; C11 on C12 axial; C18 on C17 equatorial	11.92
4	C1-O2-C3-C4 -171°; C5-N6-C7-C8 -7°; C7-C8-C9-C10 -2°	13.84
5	C1-O2-C3-C4 -71°; C5-N6-C7-C8 -147°; C7-C8-C9-C10 -2°	18.75